Bond strengths (computed, gas phase, 298.15 K, machine-learned potential, ±2 kJ/mol)

CC(C)(C)CNC(=O)CC1CC1

bond: radicals formed | bond dissociation enthalpy (kJ/mol)
- C-H: CC(C)(C)CNC(=O)CC1[CH]C1 + [H] (hydrogen atom) | 456
- N-H: CC(C)(C)C[N]C(=O)CC1CC1 + [H] (hydrogen atom) | 452
- C-H: CC(C)(C)CNC(=O)C[C]1CC1 + [H] (hydrogen atom) | 443
- C-H: [CH2]C(C)(C)CNC(=O)CC1CC1 + [H] (hydrogen atom) | 427
- C-N: [CH2]C(C)(C)C + [NH]C(=O)CC1CC1 | 410
- C-N: CC(C)(C)C[NH] + O=[C]CC1CC1 | 407
- C-H: CC(C)(C)[CH]NC(=O)CC1CC1 + [H] (hydrogen atom) | 406
- C-C: [CH2]C(=O)NCC(C)(C)C + [CH]1CC1 | 401
- C-H: CC(C)(C)CNC(=O)[CH]C1CC1 + [H] (hydrogen atom) | 383
- C-C: [CH3] (methyl radical) + C[C](C)CNC(=O)CC1CC1 | 370
- C-C: CC(C)(C)CN[C]=O + [CH2]C1CC1 | 357
- C-C: C[C](C)C (tert-butyl radical) + [CH2]NC(=O)CC1CC1 | 341

CC(C)(C)CNC(=O)CCO

- N-H: CC(C)(C)C[N]C(=O)CCO + [H] (hydrogen atom) | 451
- O-H: CC(C)(C)CNC(=O)CC[O] + [H] (hydrogen atom) | 448
- C-H: [CH2]C(C)(C)CNC(=O)CCO + [H] (hydrogen atom) | 428
- C-N: [CH2]C(C)(C)C + [NH]C(=O)CCO | 413
- C-N: CC(C)(C)C[NH] + O=[C]CCO | 412
- C-O: [CH2]CC(=O)NCC(C)(C)C + [OH] (hydroxyl radical) | 406
- C-H: CC(C)(C)CNC(=O)[CH]CO + [H] (hydrogen atom) | 402
- C-H: CC(C)(C)[CH]NC(=O)CCO + [H] (hydrogen atom) | 397
- C-H: CC(C)(C)CNC(=O)C[CH]O + [H] (hydrogen atom) | 392
- C-C: CC(C)(C)CN[C]=O + [CH2]CO | 380
- C-C: [CH3] (methyl radical) + C[C](C)CNC(=O)CCO | 369
- C-C: [CH2]C(=O)NCC(C)(C)C + [CH2]O | 361
- C-C: C[C](C)C (tert-butyl radical) + [CH2]NC(=O)CCO | 342

CC(C)(C)CNC(=O)CCl

- N-H: CC(C)(C)C[N]C(=O)CCl + [H] (hydrogen atom) | 459
- C-H: [CH2]C(C)(C)CNC(=O)CCl + [H] (hydrogen atom) | 428
- C-N: [CH2]C(C)(C)C + [NH]C(=O)CCl | 422
- C-N: CC(C)(C)C[NH] + O=[C]CCl | 415
- C-H: CC(C)(C)[CH]NC(=O)CCl + [H] (hydrogen atom) | 396
- C-H: CC(C)(C)CNC(=O)[CH]Cl + [H] (hydrogen atom) | 391
- C-C: [CH3] (methyl radical) + C[C](C)CNC(=O)CCl | 370
- C-C: CC(C)(C)CN[C]=O + [CH2]Cl | 360
- C-C: C[C](C)C (tert-butyl radical) + [CH2]NC(=O)CCl | 343
- C-Cl: [CH2]C(=O)NCC(C)(C)C + [Cl] (chlorine atom) | 338

CC(C)(C)CNC(=O)CO

- N-H: CC(C)(C)C[N]C(=O)CO + [H] (hydrogen atom) | 449
- O-H: CC(C)(C)CNC(=O)C[O] + [H] (hydrogen atom) | 441
- C-H: [CH2]C(C)(C)CNC(=O)CO + [H] (hydrogen atom) | 429
- C-N: CC(C)(C)C[NH] + O=[C]CO | 415
- C-N: [CH2]C(C)(C)C + [NH]C(=O)CO | 412
- C-H: CC(C)(C)[CH]NC(=O)CO + [H] (hydrogen atom) | 398
- C-O: [CH2]C(=O)NCC(C)(C)C + [OH] (hydroxyl radical) | 386
- C-C: [CH3] (methyl radical) + C[C](C)CNC(=O)CO | 369
- C-C: CC(C)(C)CN[C]=O + [CH2]O | 360
- C-H: CC(C)(C)CNC(=O)[CH]O + [H] (hydrogen atom) | 356
- C-C: C[C](C)C (tert-butyl radical) + [CH2]NC(=O)CO | 343

CC(C)CC(=O)NCBr

- N-H: CC(C)CC(=O)[N]CBr + [H] (hydrogen atom) | 454
- C-H: [CH2]C(C)CC(=O)NCBr + [H] (hydrogen atom) | 427
- C-H: C[C](C)CC(=O)NCBr + [H] (hydrogen atom) | 412
- C-N: CC(C)C[C]=O + [NH]CBr | 405
- C-N: CC(C)CC([NH])=O + [CH2]Br | 404
- C-H: CC(C)CC(=O)N[CH]Br + [H] (hydrogen atom) | 402
- C-H: CC(C)[CH]C(=O)NCBr + [H] (hydrogen atom) | 395
- C-C: [CH2]C(C)C + O=[C]NCBr | 378
- C-C: [CH3] (methyl radical) + C[CH]CC(=O)NCBr | 374
- C-C: C[CH]C (isopropyl radical) + [CH2]C(=O)NCBr | 356
- C-Br: [CH2]NC(=O)CC(C)C + [Br] (bromine atom) | 271

CC(C)CC(=O)NCC#N

- C-C: [CH2]NC(=O)CC(C)C + [C]#N | 462
- N-H: CC(C)CC(=O)[N]CC#N + [H] (hydrogen atom) | 456
- C-H: [CH2]C(C)CC(=O)NCC#N + [H] (hydrogen atom) | 427
- C-H: C[C](C)CC(=O)NCC#N + [H] (hydrogen atom) | 405
- C-N: CC(C)C[C]=O + N#CC[NH] | 405
- C-H: CC(C)[CH]C(=O)NCC#N + [H] (hydrogen atom) | 396
- C-C: [CH2]C(C)C + N#CCN[C]=O | 377
- C-C: [CH3] (methyl radical) + C[CH]CC(=O)NCC#N | 374
- C-N: CC(C)CC([NH])=O + [CH2]C#N | 358
- C-C: C[CH]C (isopropyl radical) + [CH2]C(=O)NCC#N | 357
- C-H: CC(C)CC(=O)N[CH]C#N + [H] (hydrogen atom) | 354

CC(C)CC(=O)NCC(=O)O

- O-H: CC(C)CC(=O)NCC([O])=O + [H] (hydrogen atom) | 465
- C-O: CC(C)CC(=O)NC[C]=O + [OH] (hydroxyl radical) | 464
- N-H: CC(C)CC(=O)[N]CC(=O)O + [H] (hydrogen atom) | 461
- C-H: [CH2]C(C)CC(=O)NCC(=O)O + [H] (hydrogen atom) | 426
- C-H: C[C](C)CC(=O)NCC(=O)O + [H] (hydrogen atom) | 408
- C-N: CC(C)C[C]=O + [NH]CC(=O)O | 407
- C-H: CC(C)[CH]C(=O)NCC(=O)O + [H] (hydrogen atom) | 397
- C-N: CC(C)CC([NH])=O + [CH2]C(=O)O | 386
- C-C: [CH2]C(C)C + O=[C]NCC(=O)O | 374
- C-C: [CH3] (methyl radical) + C[CH]CC(=O)NCC(=O)O | 373
- C-C: [CH2]NC(=O)CC(C)C + O=[C]O | 361
- C-C: C[CH]C (isopropyl radical) + [CH2]C(=O)NCC(=O)O | 356
- C-H: CC(C)CC(=O)N[CH]C(=O)O + [H] (hydrogen atom) | 351

CC(C)CC(=O)NCCN

- N-H: CC(C)CC(=O)[N]CCN + [H] (hydrogen atom) | 452
- C-H: [CH2]C(C)CC(=O)NCCN + [H] (hydrogen atom) | 425
- N-H: CC(C)CC(=O)NCC[NH] + [H] (hydrogen atom) | 417
- C-N: CC(C)CC([NH])=O + [CH2]CN | 411
- C-N: CC(C)C[C]=O + [NH]CCN | 407
- C-H: C[C](C)CC(=O)NCCN + [H] (hydrogen atom) | 406
- C-H: CC(C)[CH]C(=O)NCCN + [H] (hydrogen atom) | 397
- C-H: CC(C)CC(=O)N[CH]CN + [H] (hydrogen atom) | 394
- C-H: CC(C)CC(=O)NC[CH]N + [H] (hydrogen atom) | 381
- C-C: [CH3] (methyl radical) + C[CH]CC(=O)NCCN | 371
- C-C: [CH2]C(C)C + NCCN[C]=O | 369
- C-N: [CH2]CNC(=O)CC(C)C + [NH2] (amino radical) | 368
- C-C: C[CH]C (isopropyl radical) + [CH2]C(=O)NCCN | 356
- C-C: [CH2]NC(=O)CC(C)C + [CH2]N | 325